Calculated electron affinities of radicals (gas phase, 298.15 K, ±0.02 eV):

radical,anion,electron affinity (eV)
C#Cc1nc(O)cc(C[NH])n1,C#Cc1nc(O)cc(C[NH-])n1,1.361
C#Cc1nc(OC)cc(C([CH2])=O)n1,C#Cc1nc(OC)cc(C([CH2-])=O)n1,2.353
C#Cc1nc(C=C)cc(C([CH2])=O)n1,C#Cc1nc(C=C)cc(C([CH2-])=O)n1,2.441
C#Cc1nc(OC([CH2])=O)cc(N(C)C)n1,C#Cc1nc(OC([CH2-])=O)cc(N(C)C)n1,2.535
C#Cc1nc(OC(C)=O)cc(C([CH2])=O)n1,C#Cc1nc(OC(C)=O)cc(C([CH2-])=O)n1,2.585
C#Cc1nc(OC([CH2])=O)cc(C(C)=O)n1,C#Cc1nc(OC([CH2-])=O)cc(C(C)=O)n1,2.789
[C]#Cc1nc(OC(C)=O)cc(N(C)C)n1,[C-]#Cc1nc(OC(C)=O)cc(N(C)C)n1,3.596
C#Cc1nc([O])cc(SC)n1,C#Cc1nc([O-])cc(SC)n1,3.648
[C]#Cc1nc(O)cc(CN)n1,[C-]#Cc1nc(O)cc(CN)n1,3.654
[C]#Cc1nc(O)cc(SC)n1,[C-]#Cc1nc(O)cc(SC)n1,3.676
[C]#Cc1nc(C=C)cc(C(C)=O)n1,[C-]#Cc1nc(C=C)cc(C(C)=O)n1,3.712
[C]#Cc1cc(SC)nc(C=C)n1,[C-]#Cc1cc(SC)nc(C=C)n1,3.732
[C]#Cc1nc(OC)cc(C(C)=O)n1,[C-]#Cc1nc(OC)cc(C(C)=O)n1,3.738
C#Cc1nc([O])cc(CN)n1,C#Cc1nc([O-])cc(CN)n1,3.744
[C]#Cc1nc(OC(C)=O)cc(C(C)=O)n1,[C-]#Cc1nc(OC(C)=O)cc(C(C)=O)n1,3.930
[C]#Cc1cc(SC)nc([N+](=O)[O-])n1,[C-]#Cc1cc(SC)nc([N+](=O)[O-])n1,4.179